Geometry (calculated, gas phase, Å, at the energy minimum):

22
C6H14N2
C 1.193 -1.814 -2.063
C 0.284 0.682 0.385
H 0.872 -2.141 -3.051
H -2.149 -0.146 1.229
H -1.065 1.338 3.493
C 0.269 0.828 1.875
H -0.626 0.989 -2.186
C 0.228 0.372 -2.458
C -1.129 1.144 2.421
N -2.128 0.105 2.211
C 0.401 -0.507 -0.225
H 1.153 -2.666 -1.388
H 0.566 -1.396 0.376
H 2.234 -1.474 -2.130
H -1.857 -0.735 2.707
H 0.951 1.627 2.179
H 0.628 -0.094 2.340
H -1.495 2.062 1.957
H 1.134 0.992 -2.407
N 0.302 -0.776 -1.584
H 0.095 0.029 -3.481
H 0.136 1.582 -0.199

Structure: CN(C)/C=C/CCN

22
C6H14N2
C -1.601 -2.296 0.094
C 0.470 1.767 -0.201
N 2.207 0.228 0.563
H -0.667 -2.745 0.454
H -2.001 -2.926 -0.699
H -0.846 -1.703 -2.243
C -0.596 1.163 0.668
N -1.412 -0.948 -0.406
H -1.967 -0.193 1.412
H -0.754 0.049 -2.114
H -0.809 1.733 1.566
C 1.844 1.640 0.452
H -2.314 -2.283 0.916
H 0.254 2.829 -0.341
H 0.497 -0.956 -1.348
H 1.829 2.161 1.418
H 3.106 0.128 1.014
C -1.304 0.020 0.581
H 0.520 1.316 -1.186
H 1.528 -0.237 1.155
C -0.572 -0.882 -1.583
H 2.589 2.133 -0.174

Structure: CN(C)/C=C\CCN

42
C14H25FOS
H 1.846 -0.582 -2.796
S -3.201 0.873 -0.638
C 0.464 -1.029 -1.228
C -1.735 0.123 -1.427
C 0.515 2.922 1.457
C -0.021 0.422 -3.230
H -2.106 -0.766 -1.937
F -0.133 -2.094 -1.949
H -0.021 2.872 2.407
H 0.328 2.298 -0.553
C -1.213 1.058 -2.515
H 2.107 -2.308 -1.080
H -1.151 -1.205 0.088
H 1.859 -3.309 0.937
H 0.419 1.138 -3.925
H -0.759 -1.346 3.484
H 1.628 -1.176 2.361
C -0.672 -0.376 -0.433
H -0.935 2.025 -2.099
H 0.966 -2.692 2.900
H 1.497 0.764 -1.720
H -1.303 -1.873 1.923
H 2.252 -0.928 -0.027
H -0.371 -0.425 -3.822
H 0.963 0.348 0.719
H -1.728 0.506 2.083
C 0.835 -1.903 2.158
H 0.190 -3.120 0.485
H 1.930 1.766 2.137
C 1.548 -1.683 -0.380
H -2.016 1.242 -3.229
C -0.169 2.078 0.391
C -0.103 0.571 0.662
C 1.045 -0.075 -2.257
C -0.677 0.208 2.034
H 0.512 3.964 1.141
C 1.080 -2.560 0.787
C -0.539 -1.269 2.417
H -0.156 0.793 2.797
H -1.204 2.413 0.308
H -3.657 -0.248 -0.068
O 1.886 2.584 1.640

Structure: OCC[C@H]1CCCCC[C@]2(F)CCC[C@H](S)[C@H]12